Calculated heats of reaction (gas phase, 298.15 K, ±3 kJ/mol):

{"reaction": "OCc1coc(Br)n1 + chlorine, ClCl = OCc1nc(Br)oc1Cl + hydrogen chloride, Cl", "heat_of_reaction_kj_per_mol": -105, "gibbs_energy_of_reaction_kj_per_mol": -103}
{"reaction": "CCCC(C)CC=O + methylamine, CN = CCCC(C)CC=NC + water, O", "heat_of_reaction_kj_per_mol": -16, "gibbs_energy_of_reaction_kj_per_mol": -11}
{"reaction": "CC(=O)CC=[O+][O-] + methylamine, CN = CN=C(C)CC=[O+][O-] + water, O", "heat_of_reaction_kj_per_mol": -3, "gibbs_energy_of_reaction_kj_per_mol": 0}